A distorted molecule, calculated positions (Å) and forces (kcal/mol/Å, ±0.2). Atoms in the order of the SMILES, hydrogens last

## C=C(C)CN(C)/C=C\C1CC1

Energy above the relaxed shape: 35.0 kcal/mol

| atom | x (Å) | y (Å) | z (Å) | Fx (kcal/mol/Å) | Fy (kcal/mol/Å) | Fz (kcal/mol/Å) |
| --- | --- | --- | --- | --- | --- | --- |
| C1 | -3.333 | 0.510 | -0.615 | -26.4 | -9.0 | 1.5 |
| C2 | -2.089 | 0.110 | -0.641 | 33.0 | -36.2 | -36.7 |
| C3 | -1.584 | -0.713 | -1.843 | 81.1 | -4.8 | 84.5 |
| C4 | -1.109 | 0.473 | 0.422 | 56.4 | 32.9 | -65.3 |
| N5 | -0.412 | -0.662 | 0.986 | -1.1 | 2.5 | 11.8 |
| C6 | -1.330 | -1.416 | 1.760 | -34.5 | -83.0 | 5.8 |
| C7 | 0.747 | -0.331 | 1.757 | 16.7 | 23.9 | -92.0 |
| C8 | 1.816 | 0.166 | 1.084 | 58.1 | -20.0 | 54.2 |
| C9 | 2.046 | 0.231 | -0.362 | 6.6 | 7.3 | 8.2 |
| C10 | 2.599 | 1.536 | -0.910 | -95.2 | 32.0 | -78.4 |
| C11 | 3.432 | 0.400 | -0.954 | 40.7 | -22.2 | 33.7 |
| H12 | -4.071 | 0.219 | -1.328 | -2.2 | -0.9 | -15.4 |
| H13 | -3.728 | 0.954 | 0.246 | -9.7 | 22.4 | 26.2 |
| H14 | -0.693 | -0.198 | -2.252 | -18.8 | -2.5 | -10.9 |
| H15 | -1.111 | -1.695 | -1.485 | -16.0 | 28.4 | -2.3 |
| H16 | -2.333 | -0.999 | -2.467 | -45.5 | -4.8 | -50.2 |
| H17 | -0.279 | 1.135 | -0.136 | -39.9 | -27.5 | 30.7 |
| H18 | -1.619 | 1.098 | 1.112 | -6.7 | 14.0 | 27.0 |
| H19 | -1.740 | -0.874 | 2.609 | -4.2 | 6.7 | 5.7 |
| H20 | -2.248 | -1.838 | 1.151 | 43.3 | 24.0 | 21.2 |
| H21 | -0.817 | -2.357 | 2.186 | -15.6 | 32.3 | -14.9 |
| H22 | 0.768 | -0.486 | 2.778 | -4.1 | -6.0 | 44.9 |
| H23 | 2.795 | 0.343 | 1.708 | -47.6 | -1.2 | -23.2 |
| H24 | 1.377 | -0.349 | -0.959 | -9.8 | 1.7 | -8.4 |
| H25 | 2.681 | 2.359 | -0.284 | 14.9 | 22.4 | 32.4 |
| H26 | 2.038 | 1.864 | -1.835 | 21.9 | -9.8 | 19.4 |
| H27 | 4.240 | 0.514 | -0.246 | 5.5 | -14.7 | 1.8 |
| H28 | 3.701 | -0.062 | -1.873 | -1.0 | -7.9 | -11.4 |